Calculated conformers (gas phase, atoms numbered as in the SMILES, hydrogens last, machine-learned potential, ±0.4 kJ/mol):

OCN(O)[C@@H]1CCC[C@@H]2CCSC[C@@H]21

conformer	shape	ΔE (kJ/mol)
1	H15-O1-C2-N3 -63°; O1-C2-N3-O4 63°; C2-N3-O4-H18 -123°; C2-N3-C5-C6 -175°; N3 on C5 equatorial; C10 on C9 equatorial; C13 on C14 axial; C8 on C9 axial; C5 on C14 equatorial	0.00
2	H15-O1-C2-N3 64°; O1-C2-N3-O4 -62°; C2-N3-O4-H18 -112°; C2-N3-C5-C6 -89°; N3 on C5 equatorial; C10 on C9 equatorial; C13 on C14 axial; C8 on C9 axial; C5 on C14 equatorial	3.35
3	H15-O1-C2-N3 61°; O1-C2-N3-O4 70°; C2-N3-O4-H18 -78°; C2-N3-C5-C6 -75°; N3 on C5 equatorial; C10 on C9 equatorial; C13 on C14 axial; C8 on C9 axial; C5 on C14 equatorial	6.71
4	H15-O1-C2-N3 -71°; O1-C2-N3-O4 65°; C2-N3-O4-H18 -114°; C2-N3-C5-C6 -79°; N3 on C5 equatorial; C10 on C9 equatorial; C13 on C14 axial; C8 on C9 axial; C5 on C14 equatorial	9.11
5	H15-O1-C2-N3 85°; O1-C2-N3-O4 149°; C2-N3-O4-H18 -116°; C2-N3-C5-C6 -177°; N3 on C5 equatorial; C10 on C9 equatorial; C13 on C14 axial; C8 on C9 axial; C5 on C14 equatorial	13.71

OCN(O)[C@@H]1CCC[C@H]2CCSC[C@@H]21

conformer	shape	ΔE (kJ/mol)
1	H15-O1-C2-N3 -61°; O1-C2-N3-O4 61°; C2-N3-O4-H18 112°; C2-N3-C5-C6 -43°; N3 on C5 axial; C10 on C9 equatorial; C13 on C14 equatorial; C8 on C9 equatorial; C5 on C14 equatorial	0.00
2	H15-O1-C2-N3 -66°; O1-C2-N3-O4 -64°; C2-N3-O4-H18 65°; C2-N3-C5-C6 -45°; N3 on C5 axial; C10 on C9 equatorial; C13 on C14 equatorial; C8 on C9 equatorial; C5 on C14 equatorial	10.76
3	H15-O1-C2-N3 -59°; O1-C2-N3-O4 -72°; C2-N3-O4-H18 81°; C2-N3-C5-C6 52°; N3 on C5 axial; C10 on C9 equatorial; C13 on C14 equatorial; C8 on C9 equatorial; C5 on C14 equatorial	17.07
4	H15-O1-C2-N3 61°; O1-C2-N3-O4 -158°; C2-N3-O4-H18 113°; C2-N3-C5-C6 -52°; N3 on C5 axial; C10 on C9 equatorial; C13 on C14 equatorial; C8 on C9 equatorial; C5 on C14 equatorial	19.46
5	H15-O1-C2-N3 58°; O1-C2-N3-O4 73°; C2-N3-O4-H18 -90°; C2-N3-C5-C6 82°; N3 on C5 axial; C10 on C9 equatorial; C13 on C14 equatorial; C8 on C9 equatorial; C5 on C14 equatorial	23.87

OCN(O)[C@@H]1CCC[C@H]2CCSC[C@H]21

conformer	shape	ΔE (kJ/mol)
1	H15-O1-C2-N3 -71°; O1-C2-N3-O4 66°; C2-N3-O4-H18 -116°; C2-N3-C5-C6 -72°	0.00
2	H15-O1-C2-N3 -63°; O1-C2-N3-O4 63°; C2-N3-O4-H18 -123°; C2-N3-C5-C6 -174°	5.64
3	H15-O1-C2-N3 67°; O1-C2-N3-O4 -73°; C2-N3-O4-H18 125°; C2-N3-C5-C6 46°	8.46
4	H15-O1-C2-N3 -59°; O1-C2-N3-O4 -76°; C2-N3-O4-H18 88°; C2-N3-C5-C6 45°	11.99
5	H15-O1-C2-N3 -42°; O1-C2-N3-O4 176°; C2-N3-O4-H18 -113°; C2-N3-C5-C6 -67°	13.19

OCN(O)c1ccccc1NO

conformer	shape	ΔE (kJ/mol)
1	H13-O1-C2-N3 67°; O1-C2-N3-O4 -70°; C2-N3-O4-H16 131°; C2-N3-C5-C6 96°; C9-C10-N11-O12 30°	0.00
2	H13-O1-C2-N3 69°; O1-C2-N3-O4 -70°; C2-N3-O4-H16 131°; C2-N3-C5-C6 99°; C9-C10-N11-O12 120°	9.78
3	H13-O1-C2-N3 59°; O1-C2-N3-O4 151°; C2-N3-O4-H16 -121°; C2-N3-C5-C6 -94°; C9-C10-N11-O12 -31°	14.49
4	H13-O1-C2-N3 -51°; O1-C2-N3-O4 69°; C2-N3-O4-H16 61°; C2-N3-C5-C6 -103°; C9-C10-N11-O12 -28°	15.34